Tautomeric equilibria, calculated (gas phase, 298.15 K, ±0.4 kcal/mol):

tautomer A,tautomer B,ΔH (A to B) (kcal/mol),ΔG (A to B) (kcal/mol)
C#CCC(=O)OCC=O,C#CCC(=O)OC=CO,7.9,8.4
C#CCC(=O)OCC=O,C#CC=C(O)OC=CO,24.1,24.1
C#CCC(=O)OCC=O,C#CC=C(O)OCC=O,17.7,17.9
N#CC(N)C(=O)NCN,N#CC(=N)C(O)NCN,21.1,21.7
N#CC(N)C(=O)NCN,N#CC(N)=C(O)NCN,12.5,12.5
N#CC(N)C(=O)NCN,N#CC(N)C(O)=NCN,12.6,12.8
C#CC=CCC(=O)O,C#CC=CC=C(O)O,18.6,18.6
CC(=O)C=CON=O,C=C(O)C=CON=O,10.7,11.5
C=CC(N)C(=O)NCS,C=CC(=N)C(O)NCS,19.2,19.5
C=CC(N)C(=O)NCS,C=CC(N)C(O)=NCS,14.1,14.3
C=CC(N)C(=O)NCS,C=CC(N)=C(O)NCS,15.5,15.7
CC(=O)OCC(C)Cl,C=C(O)OCC(C)Cl,26.4,27.0
O=C=CC=CCO,OC#CC=CCO,31.4,30.4
Sc1ccccc1S,S=C1C=CCC=C1S,20.5,20.4
Sc1ccccc1S,S=C1C=CCCC1=S,30.2,30.1
Sc1ccccc1S,S=C1CC=CC=C1S,23.2,22.8
Sc1ccccc1S,S=C1CC=CCC1=S,35.3,35.2